# Computed conformers (gas phase, atoms numbered as in the SMILES, hydrogens last, from a machine-learned potential, ±0.4 kJ/mol)

## N#CN(c1cc(CO)ncc1NO)S(=O)(=O)c1cnccn1

| conformer | shape | relative energy (kJ/mol) |
| --- | --- | --- |
| 1 | C2-N3-C4-C5 -138°; C5-C6-C7-O8 176°; C6-C7-O8-H26 4°; C10-C11-N12-O13 -128°; C11-N12-O13-H29 -123°; hydrogen bond O8-H···N9 2.00 Å | 0.00 |
| 2 | C2-N3-C4-C5 -132°; C5-C6-C7-O8 -178°; C6-C7-O8-H26 -2°; C10-C11-N12-O13 10°; C11-N12-O13-H29 -126°; hydrogen bond O8-H···N9 1.99 Å | 0.63 |
| 3 | C2-N3-C4-C5 54°; C5-C6-C7-O8 178°; C6-C7-O8-H26 3°; C10-C11-N12-O13 -38°; C11-N12-O13-H29 122°; hydrogen bond O8-H···N9 1.99 Å; hydrogen bond N12-H···N22 2.17 Å | 4.57 |
| 4 | C2-N3-C4-C5 88°; C5-C6-C7-O8 -20°; C6-C7-O8-H26 -72°; C10-C11-N12-O13 23°; C11-N12-O13-H29 -119°; hydrogen bond N12-H···N22 2.09 Å | 5.17 |
| 5 | C2-N3-C4-C5 -77°; C5-C6-C7-O8 -178°; C6-C7-O8-H26 -2°; C10-C11-N12-O13 125°; C11-N12-O13-H29 122°; hydrogen bond O8-H···N9 2.00 Å; hydrogen bond O13-H···O15 2.22 Å | 6.30 |

## C1CC[C@H]2CCNC[C@@]2(S[C@H]2OCCS2)CC1

| conformer | shape | relative energy (kJ/mol) |
| --- | --- | --- |
| 1 | C8-C9-S10-C11 27°; C9-S10-C11-O12 65°; C3 on C4 axial; S10 on C9 axial; C16 on C9 equatorial | 0.00 |
| 2 | C8-C9-S10-C11 54°; C9-S10-C11-O12 75° | 1.73 |
| 3 | C8-C9-S10-C11 -174°; C9-S10-C11-O12 82°; C3 on C4 axial; S10 on C9 axial; C16 on C9 equatorial | 8.20 |
| 4 | C8-C9-S10-C11 -45°; C9-S10-C11-O12 81° | 8.38 |

## C1CC[C@H]2CCNC[C@@]2(S[C@@H]2OCCS2)CC1

| conformer | shape | relative energy (kJ/mol) |
| --- | --- | --- |
| 1 | C8-C9-S10-C11 63°; C9-S10-C11-O12 -79°; C3 on C4 equatorial; S10 on C9 equatorial; C16 on C9 axial | 0.00 |
| 2 | C8-C9-S10-C11 -69°; C9-S10-C11-O12 -80°; C3 on C4 equatorial; S10 on C9 equatorial; C16 on C9 axial | 2.40 |
| 3 | C8-C9-S10-C11 47°; C9-S10-C11-O12 -86°; C3 on C4 axial; S10 on C9 axial; C16 on C9 equatorial | 12.40 |